## Vibrations (calculated, gas phase, harmonic)

### O=[N+]([O-])[C@H]1[C@H](Cl)C[C@@H](F)[C@@]1([N+](=O)[O-])S(=O)(=O)CS, C6H8ClFN2O6S2

Harmonic vibrations (cm^-1): 37, 43, 67, 72, 84, 108, 114, 131, 158, 172, 180, 198, 232, 240, 253, 261, 274, 338, 345, 353, 375, 453, 486, 510, 514, 549, 577, 631, 681, 715, 748, 755, 773, 791, 801, 825, 930, 962, 978, 1003, 1010, 1065, 1116, 1116, 1138, 1172, 1175, 1184, 1219, 1240, 1252, 1296, 1304, 1324, 1358, 1378, 1383, 1389, 1404, 1410, 1437, 1490, 1629, 1637, 2707, 3085, 3101, 3107, 3126, 3165, 3176, 3210
Zero-point energy: 105.1 kcal/mol
Entropy at 298.15 K (vibrations below 60 cm^-1 counted as 60): 574.7 J/(mol K)
Rotational constants (GHz): 0.500, 0.257, 0.253

### O=[N+]([O-])[C@H]1[C@@H](Cl)C[C@H](F)[C@]1([N+](=O)[O-])S(=O)(=O)CS, C6H8ClFN2O6S2

Harmonic vibrations (cm^-1): 41, 50, 74, 80, 83, 108, 115, 139, 166, 172, 179, 189, 219, 246, 250, 252, 279, 324, 351, 373, 384, 413, 466, 490, 518, 569, 607, 656, 711, 724, 756, 766, 794, 803, 835, 840, 898, 947, 956, 979, 1002, 1020, 1083, 1099, 1132, 1178, 1180, 1192, 1219, 1247, 1271, 1287, 1316, 1331, 1350, 1363, 1366, 1390, 1397, 1404, 1432, 1482, 1619, 1635, 2708, 3098, 3114, 3146, 3150, 3162, 3166, 3196
Zero-point energy: 105.1 kcal/mol
Entropy at 298.15 K (vibrations below 60 cm^-1 counted as 60): 572.9 J/(mol K)
Rotational constants (GHz): 0.571, 0.249, 0.226

### O=[N+]([O-])[C@H]1[C@@H](Cl)C[C@H](F)[C@@]1([N+](=O)[O-])S(=O)(=O)CS, C6H8ClFN2O6S2

Harmonic vibrations (cm^-1): 41, 42, 64, 81, 104, 118, 136, 146, 159, 169, 186, 199, 224, 236, 250, 269, 308, 312, 331, 372, 386, 403, 482, 497, 538, 596, 605, 666, 670, 709, 758, 763, 788, 808, 809, 841, 898, 947, 977, 1001, 1003, 1033, 1055, 1074, 1131, 1175, 1181, 1206, 1218, 1245, 1276, 1302, 1309, 1344, 1349, 1368, 1373, 1379, 1400, 1412, 1436, 1481, 1616, 1631, 2705, 3085, 3105, 3110, 3139, 3154, 3173, 3192
Zero-point energy: 105.1 kcal/mol
Entropy at 298.15 K (vibrations below 60 cm^-1 counted as 60): 568.2 J/(mol K)
Rotational constants (GHz): 0.434, 0.312, 0.270